Distorted molecules, calculated positions (Å) and forces (eV/Å, ±0.009). Atoms in the order of the SMILES, hydrogens last

COc1ccc(/C=C/[C@@H]2C[C@H]2OC(C)=O)cc1

Energy above the relaxed shape: 0.342 eV

| atom | x (Å) | y (Å) | z (Å) | Fx (eV/Å) | Fy (eV/Å) | Fz (eV/Å) |
| --- | --- | --- | --- | --- | --- | --- |
| C1 | 1.035 | 1.262 | -6.296 | -0.181 | -0.075 | 1.142 |
| O2 | 0.406 | 1.829 | -5.100 | -0.108 | 2.523 | -6.475 |
| C3 | 0.511 | 1.258 | -3.993 | 0.564 | -2.346 | 3.959 |
| C4 | -0.147 | 1.876 | -2.926 | -0.090 | -0.069 | 0.604 |
| C5 | -0.094 | 1.326 | -1.661 | 0.011 | 0.019 | -0.077 |
| C6 | 0.621 | 0.143 | -1.414 | 0.001 | -0.051 | 0.075 |
| C7 | 0.717 | -0.470 | -0.086 | 0.005 | 0.019 | -0.036 |
| C8 | 0.360 | 0.090 | 1.076 | 0.001 | 0.011 | -0.004 |
| C9 | 0.433 | -0.584 | 2.389 | -0.011 | -0.008 | -0.008 |
| C10 | 0.481 | -2.088 | 2.527 | 0.008 | -0.021 | 0.027 |
| C11 | -0.758 | -1.345 | 2.882 | 0.014 | 0.004 | -0.002 |
| O12 | -1.065 | -1.299 | 4.259 | -0.022 | 0.016 | -0.004 |
| C13 | -1.808 | -0.230 | 4.630 | 0.018 | -0.026 | 0.012 |
| C14 | -2.121 | -0.285 | 6.095 | -0.007 | 0.005 | 0.020 |
| O15 | -2.168 | 0.624 | 3.865 | -0.007 | 0.002 | -0.007 |
| C16 | 1.257 | -0.463 | -2.493 | 0.000 | 0.016 | -0.035 |
| C17 | 1.215 | 0.080 | -3.777 | 0.090 | -0.290 | 0.406 |
| H18 | 2.113 | 1.198 | -6.141 | -0.064 | 0.014 | 0.011 |
| H19 | 0.830 | 1.892 | -7.155 | -0.229 | 0.225 | 0.364 |
| H20 | 0.635 | 0.262 | -6.473 | 0.001 | 0.045 | 0.022 |
| H21 | -0.701 | 2.785 | -3.118 | 0.007 | -0.008 | -0.018 |
| H22 | -0.625 | 1.814 | -0.856 | -0.010 | 0.007 | 0.026 |
| H23 | 1.137 | -1.470 | -0.069 | 0.004 | -0.003 | 0.001 |
| H24 | -0.030 | 1.101 | 1.096 | -0.005 | -0.002 | 0.003 |
| H25 | 0.948 | -0.038 | 3.171 | 0.007 | 0.005 | 0.016 |
| H26 | 0.459 | -2.698 | 1.638 | 0.003 | 0.004 | -0.002 |
| H27 | 1.057 | -2.483 | 3.349 | -0.008 | 0.005 | -0.014 |
| H28 | -1.624 | -1.401 | 2.240 | -0.009 | -0.001 | 0.001 |
| H29 | -1.216 | -0.476 | 6.667 | -0.006 | 0.005 | -0.009 |
| H30 | -2.577 | 0.650 | 6.401 | 0.006 | -0.004 | -0.003 |
| H31 | -2.811 | -1.106 | 6.281 | 0.008 | 0.003 | -0.003 |
| H32 | 1.809 | -1.380 | -2.331 | 0.010 | -0.025 | 0.018 |
| H33 | 1.728 | -0.423 | -4.582 | -0.002 | 0.003 | -0.008 |

C=CO[C@@H](/C=C\C(C)(C)C)C(C)=O

Energy above the relaxed shape: 0.561 eV

| atom | x (Å) | y (Å) | z (Å) | Fx (eV/Å) | Fy (eV/Å) | Fz (eV/Å) |
| --- | --- | --- | --- | --- | --- | --- |
| C1 | 3.081 | 0.150 | -2.156 | -0.571 | 1.611 | -1.055 |
| C2 | 3.167 | -0.785 | -1.261 | 2.214 | -3.219 | 1.006 |
| O3 | 2.354 | -1.142 | -0.258 | -1.006 | 0.605 | 0.601 |
| C4 | 1.172 | -0.311 | -0.119 | 0.416 | 0.084 | -2.111 |
| C5 | 0.309 | -0.958 | 0.894 | 1.462 | -0.473 | 0.243 |
| C6 | -0.996 | -0.917 | 1.041 | -1.688 | -0.546 | 0.479 |
| C7 | -2.121 | -0.296 | 0.241 | 0.391 | 0.736 | 0.554 |
| C8 | -1.760 | 0.147 | -1.183 | 0.401 | -1.319 | 0.001 |
| C9 | -3.266 | -1.319 | 0.213 | 0.096 | 1.544 | -2.325 |
| C10 | -2.548 | 0.970 | 1.048 | -0.439 | 0.090 | -3.091 |
| C11 | 1.552 | 1.117 | 0.347 | -0.355 | -2.657 | 0.222 |
| C12 | 2.641 | 1.223 | 1.303 | 1.626 | 1.641 | 0.779 |
| O13 | 0.876 | 2.016 | -0.015 | -1.240 | 2.174 | -0.822 |
| H14 | 3.842 | 0.211 | -2.901 | 0.310 | 0.071 | -0.238 |
| H15 | 2.284 | 0.867 | -2.186 | -0.186 | 0.191 | -0.104 |
| H16 | 4.043 | -1.509 | -1.272 | -1.159 | 1.034 | -0.041 |
| H17 | 0.708 | -0.221 | -1.160 | 0.460 | -0.085 | 1.537 |
| H18 | 0.906 | -1.530 | 1.613 | -0.283 | 0.242 | -0.091 |
| H19 | -1.396 | -1.462 | 1.919 | 0.343 | 0.339 | -0.470 |
| H20 | -1.037 | 0.953 | -1.193 | 0.117 | 0.108 | 0.031 |
| H21 | -2.638 | 0.468 | -1.708 | -0.603 | 0.302 | -0.132 |
| H22 | -1.371 | -0.718 | -1.766 | -0.079 | 0.540 | 0.354 |
| H23 | -2.960 | -2.192 | -0.349 | -0.076 | -0.205 | -0.162 |
| H24 | -4.134 | -0.832 | -0.281 | 0.427 | -0.449 | 0.077 |
| H25 | -3.592 | -1.608 | 1.150 | -0.418 | -0.577 | 2.071 |
| H26 | -2.848 | 0.704 | 1.996 | -0.447 | -0.480 | 2.339 |
| H27 | -3.449 | 1.377 | 0.535 | 0.563 | -0.001 | 0.310 |
| H28 | -1.766 | 1.726 | 1.045 | 0.017 | -0.068 | 0.112 |
| H29 | 3.577 | 1.059 | 0.756 | -0.076 | -0.023 | 0.190 |
| H30 | 2.613 | 0.520 | 2.120 | -0.214 | -0.394 | 0.074 |
| H31 | 2.661 | 2.260 | 1.717 | -0.005 | -0.817 | -0.335 |